# Bonds broken and formed (computed, gas phase, 298.15 K, bond dissociation enthalpies in kJ/mol, ±1.9 kJ/mol)

CCC(C)[N+](=O)[O-] + S -> CCC(C)S + O=[NH+][O-]
Broken: C-N in CCC(C)[N+](=O)[O-] 264.9, S-H in S 380.5
Formed: C-S in CCC(C)S 309.6, N-H in O=[NH+][O-] 294.5
ΔH = 645.4 - 604.1 = 41.3 kJ/mol